## Calculated deprotonation enthalpies (gas phase, 298.15 K, from a machine-learned potential, ±2 kJ/mol)

### OC1CCCC(F)C1

ion formed       atom  deprotonation enthalpy (kJ/mol)
[O-]C1CCCC(F)C1  O     1541.4

### OC1CCCC(O)C1

ion formed       atom  deprotonation enthalpy (kJ/mol)
[O-]C1CCCC(O)C1  O     1554.2

### OC1CCCC(S)C1

ion formed       atom  deprotonation enthalpy (kJ/mol)
OC1CCCC([S-])C1  S     1435.5
[O-]C1CCCC(S)C1  O     1540.1

### OC1CCCC(c2ccccc2)C1

ion formed              atom  deprotonation enthalpy (kJ/mol)
[O-]C1CCCC(c2ccccc2)C1  O     1551.1

### OCC1CCCC(C2CC2)C1

ion formed            atom  deprotonation enthalpy (kJ/mol)
[O-]CC1CCCC(C2CC2)C1  O     1562.8

### OCC1CCCC(CO)C1

ion formed         atom  deprotonation enthalpy (kJ/mol)
[O-]CC1CCCC(CO)C1  O     1552.7